Calculated bond strengths (gas phase, 298.15 K, ±0.5 kcal/mol)

N#Cc1cc(CO)n[nH]1:

bond: radicals formed; bond dissociation enthalpy (kcal/mol)
- C-H: N#Cc1cc([CH]O)n[nH]1 + [H]; 83.0
- C-O: [CH2]c1cc(C#N)[nH]n1 + [OH]; 83.3
- O-H: N#Cc1cc(C[O])n[nH]1 + [H]; 105.5
- C-C: N#Cc1c[c]n[nH]1 + [CH2]O; 105.6
- N-H: N#CC1=CC(CO)=N[N]1 + [H]; 105.7
- C-H: N#Cc1[c]c(CO)n[nH]1 + [H]; 122.0
- C-C: [C]#N + OCc1c[c][nH]n1; 137.3

N#Cc1cc(F)n[nH]1:

- N-H: N#CC1=CC(F)=N[N]1 + [H]; 105.5
- C-H: N#Cc1[c]c(F)n[nH]1 + [H]; 123.5
- C-F: N#Cc1c[c]n[nH]1 + [F]; 129.1
- C-C: [C]#N + Fc1c[c][nH]n1; 136.7

N#Cc1cc([N+](=O)[O-])[nH]n1:

- C-N: N#Cc1c[c][nH]n1 + O=[N+][O-]; 74.0
- N-H: N#CC1=N[N]C([N+](=O)[O-])=C1 + [H]; 113.2
- C-H: N#Cc1[c]c([N+](=O)[O-])[nH]n1 + [H]; 124.1
- C-C: [C]#N + O=[N+]([O-])c1c[c]n[nH]1; 134.8

N#Cc1ccc(-c2cc(N)n[nH]2)cc1:

- N-H: N#Cc1ccc(C2=CC(N)=N[N]2)cc1 + [H]; 89.3
- N-H: N#Cc1ccc(-c2cc([NH])n[nH]2)cc1 + [H]; 91.3
- C-N: N#Cc1ccc(-c2c[c]n[nH]2)cc1 + [NH2]; 109.8
- C-H: N#Cc1c[c]c(-c2cc(N)n[nH]2)cc1 + [H]; 112.5
- C-H: N#Cc1[c]cc(-c2cc(N)n[nH]2)cc1 + [H]; 114.6
- C-H: N#Cc1ccc(-c2[c]c(N)n[nH]2)cc1 + [H]; 120.5
- C-C: N#Cc1cc[c]cc1 + Nc1c[c][nH]n1; 125.5
- C-C: [C]#N + Nc1cc(-c2cc[c]cc2)[nH]n1; 133.8

N#Cc1ccc(-c2cc([N+](=O)[O-])[nH]n2)cc1:

- C-N: N#Cc1ccc(-c2c[c][nH]n2)cc1 + O=[N+][O-]; 75.5
- N-H: N#Cc1ccc(C2=N[N]C([N+](=O)[O-])=C2)cc1 + [H]; 105.1
- C-H: N#Cc1[c]cc(-c2cc([N+](=O)[O-])[nH]n2)cc1 + [H]; 114.7
- C-H: N#Cc1c[c]c(-c2cc([N+](=O)[O-])[nH]n2)cc1 + [H]; 114.8
- C-H: N#Cc1ccc(-c2[c]c([N+](=O)[O-])[nH]n2)cc1 + [H]; 122.1
- C-C: N#Cc1cc[c]cc1 + O=[N+]([O-])c1c[c]n[nH]1; 125.2
- C-C: [C]#N + O=[N+]([O-])c1cc(-c2cc[c]cc2)n[nH]1; 133.6

N#Cc1ccc(-c2ccn[nH]2)cc1:

- N-H: N#Cc1ccc(C2=CC=N[N]2)cc1 + [H]; 101.3
- C-H: N#Cc1c[c]c(-c2ccn[nH]2)cc1 + [H]; 112.5
- C-H: N#Cc1[c]cc(-c2ccn[nH]2)cc1 + [H]; 114.6
- C-H: N#Cc1ccc(-c2c[c]n[nH]2)cc1 + [H]; 117.7
- C-H: N#Cc1ccc(-c2[c]cn[nH]2)cc1 + [H]; 120.4
- C-C: N#Cc1cc[c]cc1 + [c]1ccn[nH]1; 125.6
- C-C: [C]#N + [c]1ccc(-c2ccn[nH]2)cc1; 133.6

N#Cc1ccn[nH]1:

- N-H: N#CC1=CC=N[N]1 + [H]; 108.9
- C-H: N#Cc1c[c]n[nH]1 + [H]; 118.4
- C-H: N#Cc1[c]cn[nH]1 + [H]; 121.8
- C-C: [C]#N + [c]1ccn[nH]1; 138.2

NC(=O)c1cc(Cc2ccccc2)n[nH]1:

- C-H: NC(=O)c1cc([CH]c2ccccc2)n[nH]1 + [H]; 83.6
- C-C: [CH2]c1cc(C(N)=O)[nH]n1 + [c]1ccccc1; 93.3
- C-C: NC(=O)c1c[c]n[nH]1 + [CH2]c1ccccc1; 97.5
- C-N: [NH2] + O=[C]c1cc(Cc2ccccc2)n[nH]1; 101.1
- N-H: NC(=O)C1=CC(Cc2ccccc2)=N[N]1 + [H]; 105.3
- C-C: N[C]=O + [c]1cc(Cc2ccccc2)n[nH]1; 109.6
- N-H: [NH]C(=O)c1cc(Cc2ccccc2)n[nH]1 + [H]; 112.4
- C-H: NC(=O)c1cc(Cc2c[c]ccc2)n[nH]1 + [H]; 112.5
- C-H: NC(=O)c1cc(Cc2[c]cccc2)n[nH]1 + [H]; 112.6
- C-H: NC(=O)c1cc(Cc2cc[c]cc2)n[nH]1 + [H]; 112.9
- C-H: NC(=O)c1[c]c(Cc2ccccc2)n[nH]1 + [H]; 120.0